**Computed proton affinities of COc1cccc(C=CCCN)c1 (isolated molecules, 298.15 K, from a machine-learned potential, ±0.02 eV)**

ion formed: atom, proton affinity (eV)
COc1cccc(C=CCC[NH3+])c1: N, 9.843